## Tautomeric equilibria, computed (isolated molecules, 298.15 K, ±0.3 to 0.9 kcal/mol)

tautomer A,tautomer B,ΔH (A to B) (kcal/mol),ΔG (A to B) (kcal/mol),B at equilibrium (%)
NS(=O)(=O)c1coc(COc2c[nH]cc3cnnc2-3)n1,NS(=O)(=O)c1coc(COc2cncc3cn[nH]c23)n1,-17.0,-16.4,>99
NS(=O)(=O)c1coc(COc2cncc3c[nH]nc23)n1,NS(=O)(=O)c1coc(COc2cncc3cn[nH]c23)n1,-5.0,-4.9,>99
OC(O)=CNBr,O=C(O)CNBr,-19.2,-19.1,>99
CS(=O)(=O)c1cc(-c2cccs2)[nH]n1,CS(=O)(=O)c1cc(-c2cccs2)n[nH]1,-1.0,-1.0,83